Calculated positions (bohr), relaxed molecules. Atoms in no particular order

{"atoms": ["C", "H", "C", "H", "H", "O", "C", "N", "H", "C", "C", "H", "H", "H", "Si", "H", "O", "H", "H", "O", "H"],
 "positions": [[-0.225, -1.69, 1.27], [-4.219, -0.869, -3.196], [-2.309, -0.836, -3.969], [-0.191, 1.313, 4.338], [-2.326, 0.341, -5.659], [0.158, -4.505, 5.9], [-0.92, 3.67, -0.598], [0.624, -2.258, 5.929], [0.446, -3.63, 1.211], [-0.373, -0.657, 3.836], [3.277, 0.28, -2.792], [0.473, 4.486, 0.682], [3.501, 1.481, -4.454], [4.617, 0.926, -1.365], [-0.031, 0.415, -1.6], [-1.821, -2.754, -4.539], [1.899, -1.141, 7.498], [-1.053, 4.908, -2.241], [3.801, -1.639, -3.334], [-2.574, -1.511, 2.739], [-2.754, 3.677, 0.344]]}

Bonds of each atom but hydrogen, with their lengths:
C1: H9 2.054, C10 2.770, Si15 3.564, O20 2.776
C3: H2 2.061, H5 2.060, Si15 3.517, H16 2.060
O6: N8 2.295
C7: H12 2.060, Si15 3.520, H18 2.061, H21 2.062
N8: O6 2.295, C10 2.817, O17 2.310
C10: C1 2.770, H4 2.041, N8 2.817, O20 2.603
C11: H13 2.063, H14 2.061, Si15 3.519, H19 2.062
Si15: C1 3.564, C3 3.517, C7 3.520, C11 3.519
O17: N8 2.310
O20: C1 2.776, C10 2.603

Double bond: N8=O17

SMILES: C[Si](C)(C)[C@@H]1O[C@H]1[N+](=O)[O-]

Atoms in the order of the SMILES: C11, Si15, C7, C3, C1, O20, C10, N8, O17, O6

---

{"atoms": ["C", "H", "H", "H", "C", "C", "H", "H", "H", "H", "C", "C", "H", "O", "P", "H", "O", "C", "H", "H", "C", "O", "O", "H", "H", "H", "H"],
 "positions": [[-2.524, -0.344, -0.282], [-0.865, 3.112, -8.127], [2.315, -6.257, -3.162], [2.585, 0.169, 1.893], [1.491, 0.332, 5.452], [-2.868, 2.098, 1.107], [4.205, -3.572, -2.392], [-2.04, -1.878, 1.004], [-3.52, 3.684, -0.014], [2.351, 2.202, 5.625], [-2.347, 2.481, 3.548], [2.348, -4.431, -2.236], [1.093, 0.394, -7.853], [2.444, -0.965, 3.324], [0.034, -0.126, -2.493], [1.863, 3.198, -6.153], [-1.251, 1.218, -4.816], [-1.391, 0.566, 5.406], [1.865, -4.631, -0.245], [-4.209, -0.875, -1.345], [0.333, 2.03, -6.866], [2.332, 1.093, -1.52], [0.508, -2.897, -3.523], [2.045, -0.769, 7.1], [-2.161, -1.306, 5.012], [-2.028, 1.094, 7.296], [-2.602, 4.383, 4.264]]}

Bonds of each atom but hydrogen, with their lengths:
C1: C6 2.830, H8 2.059, P15 3.388, H20 2.062
C5: H10 2.066, O14 2.668, C18 2.892, H24 2.058
C6: C1 2.830, H9 2.049, C11 2.525
C11: C6 2.525, C18 2.834, H27 2.048
C12: H3 2.048, H7 2.052, H19 2.058, O23 2.719
O14: H4 1.831, C5 2.668
P15: C1 3.388, O17 2.976, O22 2.777, O23 2.994
O17: P15 2.976, C21 2.715
C18: C5 2.892, C11 2.834, H25 2.062, H26 2.063
C21: H2 2.048, H13 2.056, H16 2.053, O17 2.715
O22: P15 2.777
O23: C12 2.719, P15 2.994

Double bonds: C6=C11, P15=O22

C6=C11 Z: C1 and C18 on the same side

SMILES: COP(=O)(C/C=C\CCO)OC

Atoms in the order of the SMILES: C12, O23, P15, O22, C1, C6, C11, C18, C5, O14, O17, C21